## Deprotonation enthalpies (computed, isolated molecules, 298.15 K, ±1.9 kJ/mol)

### O=C(CBr)NCCl

{"ion_formed": "O=C(CBr)[N-]CCl", "atom": "N", "deprotonation_enthalpy_kj_per_mol": 1434}
{"ion_formed": "O=C([CH-]Br)NCCl", "atom": "C", "deprotonation_enthalpy_kj_per_mol": 1485}

### NC1CNCCCO1

{"ion_formed": "[NH-]C1CNCCCO1", "atom": "N", "deprotonation_enthalpy_kj_per_mol": 1595}
{"ion_formed": "NC1C[N-]CCCO1", "atom": "N", "deprotonation_enthalpy_kj_per_mol": 1604}